**Heats of reaction, calculated (isolated molecules, 298.15 K, machine-learned potential, ±3 kJ/mol)**

reaction: reaction enthalpy (kJ/mol)
- CCC1CC(N)OC1=O + ClCl (chlorine) → CCC1CC(N)(Cl)OC1=O + Cl (hydrogen chloride): -131.6
- CCC1CC(N)OC1=O + ClCl (chlorine) → CCC1(Cl)CC(N)OC1=O + Cl (hydrogen chloride): -122.2